Conformers, computed (gas phase, atoms numbered as in the SMILES, hydrogens last, machine-learned potential, ±0.1 kcal/mol)

C=C[C@H](OC/C=C/[Si](C)(C)C)C1CCC1:

conformer,shape,relative energy (kcal/mol)
1,C1-C2-C3-O4 -124°; C2-C3-O4-C5 69°; C3-O4-C5-C6 67°; O4-C5-C6-C7 -125°; C6-C7-Si8-C9 2°,0.00
2,C1-C2-C3-O4 -124°; C2-C3-O4-C5 71°; C3-O4-C5-C6 79°; O4-C5-C6-C7 7°; C6-C7-Si8-C9 -3°,0.36
3,C1-C2-C3-O4 -122°; C2-C3-O4-C5 72°; C3-O4-C5-C6 68°; O4-C5-C6-C7 -126°; C6-C7-Si8-C9 -122°,0.38
4,C1-C2-C3-O4 -124°; C2-C3-O4-C5 72°; C3-O4-C5-C6 -175°; O4-C5-C6-C7 -129°; C6-C7-Si8-C9 -121°,0.96
5,C1-C2-C3-O4 -125°; C2-C3-O4-C5 72°; C3-O4-C5-C6 -179°; O4-C5-C6-C7 3°; C6-C7-Si8-C9 174°,1.70

C=C[C@H](OC/C=C/[Si](C)(C)C)SC:

conformer,shape,relative energy (kcal/mol)
1,C1-C2-C3-O4 3°; C2-C3-O4-C5 161°; C3-O4-C5-C6 -79°; O4-C5-C6-C7 -7°; C6-C7-Si8-C9 119°,0.00
2,C1-C2-C3-O4 7°; C2-C3-O4-C5 167°; C3-O4-C5-C6 -180°; O4-C5-C6-C7 130°; C6-C7-Si8-C9 -119°,0.90
3,C1-C2-C3-O4 5°; C2-C3-O4-C5 166°; C3-O4-C5-C6 173°; O4-C5-C6-C7 -2°; C6-C7-Si8-C9 178°,1.65
4,C1-C2-C3-O4 10°; C2-C3-O4-C5 87°; C3-O4-C5-C6 81°; O4-C5-C6-C7 6°; C6-C7-Si8-C9 2°,1.96
5,C1-C2-C3-O4 8°; C2-C3-O4-C5 90°; C3-O4-C5-C6 79°; O4-C5-C6-C7 -117°; C6-C7-Si8-C9 5°,2.56

C=C[C@H](OC/C=C\[Si](C)(C)C)SC:

conformer,shape,relative energy (kcal/mol)
1,C1-C2-C3-O4 6°; C2-C3-O4-C5 166°; C3-O4-C5-C6 177°; O4-C5-C6-C7 -128°; C6-C7-Si8-C9 -180°,0.00
2,C1-C2-C3-O4 -128°; C2-C3-O4-C5 166°; C3-O4-C5-C6 176°; O4-C5-C6-C7 -129°; C6-C7-Si8-C9 -179°,1.80
3,C1-C2-C3-O4 8°; C2-C3-O4-C5 83°; C3-O4-C5-C6 -173°; O4-C5-C6-C7 1°; C6-C7-Si8-C9 -180°,2.66
4,C1-C2-C3-O4 -131°; C2-C3-O4-C5 164°; C3-O4-C5-C6 176°; O4-C5-C6-C7 -6°; C6-C7-Si8-C9 -177°,2.84
5,C1-C2-C3-O4 -134°; C2-C3-O4-C5 164°; C3-O4-C5-C6 179°; O4-C5-C6-C7 -132°; C6-C7-Si8-C9 63°,2.91

C=C[C@H](OC/C=C/[Si](C)(C)C)[N+](=O)[O-]:

conformer,shape,relative energy (kcal/mol)
1,C1-C2-C3-O4 -4°; C2-C3-O4-C5 167°; C3-O4-C5-C6 -66°; O4-C5-C6-C7 121°; C6-C7-Si8-C9 1°,0.00
2,C1-C2-C3-O4 -6°; C2-C3-O4-C5 163°; C3-O4-C5-C6 -78°; O4-C5-C6-C7 -7°; C6-C7-Si8-C9 120°,0.12
3,C1-C2-C3-O4 -137°; C2-C3-O4-C5 177°; C3-O4-C5-C6 -63°; O4-C5-C6-C7 117°; C6-C7-Si8-C9 -1°,0.39
4,C1-C2-C3-O4 -136°; C2-C3-O4-C5 161°; C3-O4-C5-C6 68°; O4-C5-C6-C7 -114°; C6-C7-Si8-C9 -63°,1.11
5,C1-C2-C3-O4 -136°; C2-C3-O4-C5 173°; C3-O4-C5-C6 -173°; O4-C5-C6-C7 -131°; C6-C7-Si8-C9 -124°,1.41

C=C[C@H](OC/C=C\[Si](C)(C)C)[N+](=O)[O-]:

conformer,shape,relative energy (kcal/mol)
1,C1-C2-C3-O4 -7°; C2-C3-O4-C5 164°; C3-O4-C5-C6 -66°; O4-C5-C6-C7 131°; C6-C7-Si8-C9 -59°,0.00
2,C1-C2-C3-O4 -139°; C2-C3-O4-C5 170°; C3-O4-C5-C6 -62°; O4-C5-C6-C7 134°; C6-C7-Si8-C9 62°,0.64
3,C1-C2-C3-O4 -1°; C2-C3-O4-C5 171°; C3-O4-C5-C6 -165°; O4-C5-C6-C7 -122°; C6-C7-Si8-C9 -61°,0.96
4,C1-C2-C3-O4 -4°; C2-C3-O4-C5 158°; C3-O4-C5-C6 71°; O4-C5-C6-C7 -124°; C6-C7-Si8-C9 -66°,1.35